Calculated enthalpies of isomers (isolated molecules, 298.15 K)

C6H10N4O (±0.2 kcal/mol)

{"isomer": "[N-]=[N+]=NC(=O)C/C=C/CCN", "relative_enthalpy_kcal_per_mol": 0.2}
{"isomer": "[N-]=[N+]=NC(=O)C/C=C\\CCN", "relative_enthalpy_kcal_per_mol": 0.0}

C13H12F3N3O (±0.9 kcal/mol)

{"isomer": "CCc1ncnnc1[C@@H](OC(F)(F)F)c1ccccc1", "relative_enthalpy_kcal_per_mol": 4.3}
{"isomer": "COc1ccccc1NCc1cnc(C(F)(F)F)cn1", "relative_enthalpy_kcal_per_mol": 0.0}

C4H10O2S2 (±0.4 kcal/mol)

{"isomer": "C[C@@H](S)CS(C)(=O)=O", "relative_enthalpy_kcal_per_mol": 0.4}
{"isomer": "C[C@@H](CS)S(C)(=O)=O", "relative_enthalpy_kcal_per_mol": 0.0}

C5H8O3S (±0.4 kcal/mol)

{"isomer": "COC(=O)C(=S)CCO", "relative_enthalpy_kcal_per_mol": 17.5}
{"isomer": "CC(=O)OC(=S)CCO", "relative_enthalpy_kcal_per_mol": 8.0}
{"isomer": "COC(=S)COC(C)=O", "relative_enthalpy_kcal_per_mol": 6.4}
{"isomer": "O=C(O)C(=S)CCCO", "relative_enthalpy_kcal_per_mol": 5.1}
{"isomer": "O=C(O)CCC(=S)CO", "relative_enthalpy_kcal_per_mol": 0.0}

C7H8BrNS (±0.2 kcal/mol)

{"isomer": "C=C[C@@H]1SCC[C@@]1(Br)C#N", "relative_enthalpy_kcal_per_mol": 0.6}
{"isomer": "C=C[C@@H]1SCC[C@]1(Br)C#N", "relative_enthalpy_kcal_per_mol": 0.0}

C6H8FNO4 (±0.2 kcal/mol)

{"isomer": "CC(=O)[C@@H]1CO[C@](F)(C(=O)O)N1", "relative_enthalpy_kcal_per_mol": 0.3}
{"isomer": "CC(=O)[C@@H]1CO[C@@](F)(C(=O)O)N1", "relative_enthalpy_kcal_per_mol": 0.0}

C9H13N3O2 (±0.2 kcal/mol)

{"isomer": "C=C[C@@H]1Nc2ncoc2C[C@@H](OC)N1", "relative_enthalpy_kcal_per_mol": 1.0}
{"isomer": "C=C[C@@H]1Nc2ncoc2C[C@H](OC)N1", "relative_enthalpy_kcal_per_mol": 0.0}

C4H10O3S (±0.4 kcal/mol)

{"isomer": "COCOC[S@@](C)=O", "relative_enthalpy_kcal_per_mol": 32.3}
{"isomer": "COC[C@@H](O)[S@@](C)=O", "relative_enthalpy_kcal_per_mol": 23.7}
{"isomer": "COCCS(C)(=O)=O", "relative_enthalpy_kcal_per_mol": 10.8}
{"isomer": "CS[C@@H](O)[C@@H](O)CO", "relative_enthalpy_kcal_per_mol": 0.0}